Reaction enthalpies from bond strengths, computed (gas phase, 298.15 K, bond dissociation enthalpies in kJ/mol, from a machine-learned potential, ±2 kJ/mol)

COC(CCO)OC + hydrogen chloride (Cl) → COC(Cl)CCO + methanol (CO); broken C-O in COC(CCO)OC 373.1, Cl-H in hydrogen chloride (Cl) 431.1; formed C-Cl in COC(Cl)CCO 353.6, O-H in methanol (CO) 438.1; ΔH 804.2 - 791.7 = 12.5 kJ/mol

COC(CF)(CF)OC + hydrogen ([H][H]) → COC(CF)OC + fluoromethane (CF); broken C-C in COC(CF)(CF)OC 359.3, H-H in hydrogen ([H][H]) 435.4; formed C-H in COC(CF)OC 398.5, C-H in fluoromethane (CF) 422.7; ΔH 794.7 - 821.2 = -26.5 kJ/mol